# Reaction energies, computed (isolated molecules, 298.15 K, ±0.4 to 1.1 kcal/mol)

{"reaction": "CC(=O)Oc1cc(O)no1 + methane, C ⇌ ethane, CC + O=COc1cc(O)no1", "reaction_enthalpy_kcal_per_mol": 12.5}
{"reaction": "CC(=O)c1c[nH]c2cc(-c3ccccc3)ccc12 + nitric acid, O[N+](=O)[O-] ⇌ CC(=O)c1c[nH]c2cc(-c3cccc([N+](=O)[O-])c3)ccc12 + water, O", "reaction_enthalpy_kcal_per_mol": -31.0}
{"reaction": "COCNC(=O)C[N+](=O)[O-] + water, O ⇌ COCN + O=C(O)C[N+](=O)[O-]", "reaction_enthalpy_kcal_per_mol": 7.6}
{"reaction": "N#CCc1ccn[nH]1 + chlorine, ClCl ⇌ N#CCc1[nH]ncc1Cl + hydrogen chloride, Cl", "reaction_enthalpy_kcal_per_mol": -26.4}
{"reaction": "O=CCC(O)c1ccc(Cl)cc1 + water, O ⇌ OC(O)CC(O)c1ccc(Cl)cc1", "reaction_enthalpy_kcal_per_mol": -8.1}
{"reaction": "C#CC(C)Cl + methane, C ⇌ propyne, C#CC + chloroethane, CCCl", "reaction_enthalpy_kcal_per_mol": 0.2}
{"reaction": "C#Cc1ncc2c(OC)cc(CC)nc2n1 + hydrogen, [H][H] ⇌ C=Cc1ncc2c(OC)cc(CC)nc2n1", "reaction_enthalpy_kcal_per_mol": -47.1}